Conformers (computed, gas phase, atoms numbered as in the SMILES, hydrogens last, machine-learned potential, ±0.4 kJ/mol)

O=Cc1cccc(/C=C\C[N+](=O)[O-])c1

conformer	shape	ΔE (kJ/mol)
1	O1-C2-C3-C4 1°; C6-C7-C8-C9 -139°; C8-C9-C10-N11 -111°; C9-C10-N11-O12 -82°	0.0
2	O1-C2-C3-C4 179°; C6-C7-C8-C9 -42°; C8-C9-C10-N11 111°; C9-C10-N11-O12 -103°	0.3
3	O1-C2-C3-C4 1°; C6-C7-C8-C9 -43°; C8-C9-C10-N11 112°; C9-C10-N11-O12 83°	1.0
4	O1-C2-C3-C4 -179°; C6-C7-C8-C9 141°; C8-C9-C10-N11 -136°; C9-C10-N11-O12 121°	3.1

C=C[C@H](CC(C)=O)OC/C=C/Cc1ccccc1

conformer	shape	ΔE (kJ/mol)
1	C1-C2-C3-C4 -120°; C2-C3-C4-C5 -179°; C3-C4-C5-C6 -47°; C2-C3-O8-C9 -69°; C3-O8-C9-C10 -69°	0.0
2	C1-C2-C3-C4 -113°; C2-C3-C4-C5 173°; C3-C4-C5-C6 156°; C2-C3-O8-C9 -108°; C3-O8-C9-C10 67°	2.2
3	C1-C2-C3-C4 -120°; C2-C3-C4-C5 179°; C3-C4-C5-C6 113°; C2-C3-O8-C9 -75°; C3-O8-C9-C10 174°	3.4
4	C1-C2-C3-C4 -119°; C2-C3-C4-C5 -175°; C3-C4-C5-C6 -44°; C2-C3-O8-C9 -70°; C3-O8-C9-C10 -174°	5.0
5	C1-C2-C3-C4 -121°; C2-C3-C4-C5 -69°; C3-C4-C5-C6 -102°; C2-C3-O8-C9 -70°; C3-O8-C9-C10 176°	8.1

C=C[C@H](CC(C)=O)OC/C=C\Cc1ccccc1

conformer	shape	ΔE (kJ/mol)
1	C1-C2-C3-C4 -125°; C2-C3-C4-C5 -69°; C3-C4-C5-C6 -101°; C2-C3-O8-C9 -68°; C3-O8-C9-C10 178°	0.0
2	C1-C2-C3-C4 105°; C2-C3-C4-C5 65°; C3-C4-C5-C6 -169°; C2-C3-O8-C9 -80°; C3-O8-C9-C10 168°	6.7
3	C1-C2-C3-C4 -11°; C2-C3-C4-C5 178°; C3-C4-C5-C6 133°; C2-C3-O8-C9 -92°; C3-O8-C9-C10 -179°	7.2
4	C1-C2-C3-C4 -120°; C2-C3-C4-C5 178°; C3-C4-C5-C6 113°; C2-C3-O8-C9 -77°; C3-O8-C9-C10 -79°	9.9
5	C1-C2-C3-C4 -127°; C2-C3-C4-C5 -66°; C3-C4-C5-C6 -99°; C2-C3-O8-C9 -67°; C3-O8-C9-C10 -174°	12.5